Reaction thermochemistry (calculated, isolated molecules, 298.15 K, from a machine-learned potential, ±0.7 kcal/mol):

| reaction | type | heat of reaction (kcal/mol) |
| --- | --- | --- |
| O=CC(O)C(O)C(F)(F)F + C#N = N#CC(O)C(O)C(O)C(F)(F)F | addition of hydrogen cyanide to the carbonyl group | -12.3 |
| O=CC(O)C(O)C(F)(F)F + NO = ON=CC(O)C(O)C(F)(F)F + O | oxime formation | -11.0 |
| O=CC(O)C(O)C(F)(F)F + C = CC(O)C(F)(F)F + O=CCO | exchange of groups with methane | 3.3 |
| O=CC(O)C(O)C(F)(F)F + CO = COC(O)C(O)C(O)C(F)(F)F | addition of methanol to the carbonyl group | -10.9 |
| O=CC(O)C(O)C(F)(F)F = O=CC=C(O)C(F)(F)F + O | loss of water | 1.0 |
| O=CC(O)C(O)C(F)(F)F + ClCl = O=CC(O)(Cl)C(O)C(F)(F)F + Cl | chlorination of a saturated carbon | -28.8 |
| O=CC(O)C(O)C(F)(F)F + [H][H] = OCC(O)C(O)C(F)(F)F | hydrogenation of the C=O bond | -17.9 |
| O=CC(O)C(O)C(F)(F)F + CN = CN=CC(O)C(O)C(F)(F)F + O | imine formation with methylamine | -7.4 |